Calculated conformers of CC(C)C[C@H](F)C(F)F (isolated molecules, atoms numbered as in the SMILES, hydrogens last, machine-learned potential, ±0.1 kcal/mol)

{"conformer": "1", "shape": "C1-C2-C4-C5 -62°; C2-C4-C5-F6 -60°; C4-C5-C7-F8 -68°", "energy_above_the_lowest_kcal_per_mol": 0.00}
{"conformer": "2", "shape": "C1-C2-C4-C5 -172°; C2-C4-C5-F6 -78°; C4-C5-C7-F8 -69°", "energy_above_the_lowest_kcal_per_mol": 0.67}
{"conformer": "3", "shape": "C1-C2-C4-C5 175°; C2-C4-C5-F6 72°; C4-C5-C7-F8 -172°", "energy_above_the_lowest_kcal_per_mol": 1.27}
{"conformer": "4", "shape": "C1-C2-C4-C5 -61°; C2-C4-C5-F6 -73°; C4-C5-C7-F8 -69°", "energy_above_the_lowest_kcal_per_mol": 1.35}
{"conformer": "5", "shape": "C1-C2-C4-C5 64°; C2-C4-C5-F6 -75°; C4-C5-C7-F8 60°", "energy_above_the_lowest_kcal_per_mol": 2.07}